Reaction enthalpies from bond strengths (calculated, gas phase, 298.15 K, bond dissociation enthalpies in kJ/mol, ±1.7 kJ/mol)

CC(C)C=S + Cl → S=CCl + CCC; broken C-C in CC(C)C=S 349.9, Cl-H in Cl 431.1; formed C-Cl in S=CCl 332.5, C-H in CCC 411.8; ΔH 781.0 - 744.3 = 36.7 kJ/mol

CC=S + ClCl → S=CCl + CCl; broken C-C in CC=S 358.8, Cl-Cl in ClCl 242.0; formed C-Cl in S=CCl 332.5, C-Cl in CCl 349.7; ΔH 600.8 - 682.2 = -81.4 kJ/mol

CCC=S + Cl → S=CCCl + C; broken C-C in CCC=S 293.2, Cl-H in Cl 431.1; formed C-Cl in S=CCCl 261.8, C-H in C 438.0; ΔH 724.3 - 699.8 = 24.5 kJ/mol

COCC=S + O → COC(O)C=S + [H][H]; broken C-H in COCC=S 291.3, O-H in O 496.4; formed C-O in COC(O)C=S 308.2, H-H in [H][H] 435.4; ΔH 787.7 - 743.6 = 44.1 kJ/mol